**Vibrations (calculated, gas phase, harmonic)**

**CCc1cc2ccc(C)cc2o1, C11H12O**

Vibrational wavenumbers, cm⁻¹: 44, 58, 82, 155, 183, 235, 259, 301, 341, 382, 436, 464, 479, 575, 608, 656, 694, 759, 768, 792, 803, 829, 844, 874, 939, 963, 964, 996, 1024, 1063, 1081, 1098, 1143, 1155, 1171, 1223, 1276, 1297, 1309, 1338, 1365, 1381, 1415, 1417, 1462, 1484, 1496, 1504, 1506, 1515, 1532, 1628, 1653, 1672, 3037, 3045, 3048, 3098, 3102, 3126, 3126, 3135, 3174, 3196, 3198, 3257
Zero-point energy: 126.1 kcal/mol
Entropy at 298.15 K (vibrations below 60 cm^-1 counted as 60): 431.3 J/(mol K)
Rotational constants (GHz): 2.610, 0.533, 0.458

**COC(=O)C[Si@@](C)(CC(N)=O)c1cnc(CO)c(CO)c1, C13H20N2O5Si**

Vibrational wavenumbers, cm⁻¹: 15, 26, 33, 40, 49, 56, 58, 76, 88, 113, 117, 130, 150, 154, 162, 170, 175, 180, 192, 216, 229, 245, 278, 296, 304, 330, 368, 386, 427, 431, 436, 493, 519, 528, 544, 588, 610, 639, 650, 680, 697, 712, 737, 748, 771, 791, 793, 817, 837, 852, 899, 904, 933, 942, 992, 1024, 1034, 1046, 1066, 1068, 1101, 1129, 1150, 1158, 1164, 1184, 1186, 1187, 1221, 1236, 1244, 1266, 1275, 1285, 1294, 1303, 1319, 1345, 1375, 1401, 1450, 1455, 1456, 1465, 1470, 1474, 1480, 1496, 1499, 1508, 1514, 1527, 1601, 1628, 1642, 1738, 1764, 3005, 3023, 3028, 3056, 3058, 3060, 3065, 3071, 3112, 3120, 3123, 3138, 3147, 3147, 3162, 3182, 3606, 3693, 3748, 3847
Zero-point energy: 206.2 kcal/mol
Entropy at 298.15 K (vibrations below 60 cm^-1 counted as 60): 703.2 J/(mol K)
Rotational constants (GHz): 0.451, 0.149, 0.120